# Enthalpies of homolysis (computed, isolated molecules, 298.15 K, ±1.9 kJ/mol)

## C=CCC(C=C)OC=C

bond: radicals formed; enthalpy of homolysis (kJ/mol)
- C-O: C=C[CH]CC=C + C=C[O]; 218.1
- C-C: allyl radical ([CH2]C=C) + C=C[CH]OC=C; 247.1
- C-H: C=CC[C](C=C)OC=C + hydrogen atom ([H]); 351.2
- C-H: C=C[CH]C(C=C)OC=C + hydrogen atom ([H]); 369.1
- C-C: C=CC[CH]OC=C + vinyl radical ([CH]=C); 409.3
- C-O: C=CCC([O])C=C + vinyl radical ([CH]=C); 423.3
- C-C: vinyl radical ([CH]=C) + [CH2]C(C=C)OC=C; 425.6
- C-H: C=[C]CC(C=C)OC=C + hydrogen atom ([H]); 453.2
- C-H: C=[C]C(CC=C)OC=C + hydrogen atom ([H]); 456.3
- C-H: C=[C]OC(C=C)CC=C + hydrogen atom ([H]); 458.3
- C-H: [CH]=CC(CC=C)OC=C + hydrogen atom ([H]); 465.7
- C-H: [CH]=CCC(C=C)OC=C + hydrogen atom ([H]); 469.4
- C-H: [CH]=COC(C=C)CC=C + hydrogen atom ([H]); 474.7

## CO[SiH2]OC

- C-O: methyl radical ([CH3]) + CO[SiH2][O]; 392.7
- Si-H: CO[SiH]OC + hydrogen atom ([H]); 400.4
- C-H: [CH2]O[SiH2]OC + hydrogen atom ([H]); 405.1
- O-Si: methoxy radical (C[O]) + CO[SiH2]; 501.9

## CCC(=O)NCC(C)C

- C-C: [CH2]NC(=O)CC + isopropyl radical (C[CH]C); 343.8
- C-C: methyl radical ([CH3]) + [CH2]C(=O)NCC(C)C; 361.0
- C-C: ethyl radical ([CH2]C) + CC(C)CN[C]=O; 364.3
- C-C: C[CH]CNC(=O)CC + methyl radical ([CH3]); 374.7
- C-H: C[CH]C(=O)NCC(C)C + hydrogen atom ([H]); 390.9
- C-H: CCC(=O)N[CH]C(C)C + hydrogen atom ([H]); 393.5
- C-N: CCC([NH])=O + [CH2]C(C)C; 401.7
- C-N: CC[C]=O + CC(C)C[NH]; 401.9
- C-H: CCC(=O)NC[C](C)C + hydrogen atom ([H]); 407.9
- C-H: [CH2]CC(=O)NCC(C)C + hydrogen atom ([H]); 425.5
- C-H: [CH2]C(C)CNC(=O)CC + hydrogen atom ([H]); 426.1
- N-H: CCC(=O)[N]CC(C)C + hydrogen atom ([H]); 446.2

## O=C=NCC=O

- C-C: [CH2]N=C=O + formyl radical ([CH]=O); 322.8
- C-H: O=C=N[CH]C=O + hydrogen atom ([H]); 343.1
- C-N: [N]=C=O + [CH2]C=O; 352.4
- C-H: O=[C]CN=C=O + hydrogen atom ([H]); 378.9

## CC(C=O)CC(=O)O

- C-C: C[CH]C=O + [CH2]C(=O)O; 317.3
- C-C: methyl radical ([CH3]) + O=C[CH]CC(=O)O; 339.4
- C-C: C[CH]CC(=O)O + formyl radical ([CH]=O); 346.1
- C-H: C[C](C=O)CC(=O)O + hydrogen atom ([H]); 367.3
- C-H: CC([C]=O)CC(=O)O + hydrogen atom ([H]); 377.0
- C-C: [CH2]C(C)C=O + O=[C]O; 392.2
- C-H: CC([CH]C(=O)O)C=O + hydrogen atom ([H]); 399.3
- C-H: [CH2]C(C=O)CC(=O)O + hydrogen atom ([H]); 425.3
- C-O: CC(C=O)C[C]=O + hydroxyl radical ([OH]); 460.2
- O-H: CC(C=O)CC([O])=O + hydrogen atom ([H]); 461.1

## C#Cc1cncc(F)c1

- C-H: C#Cc1cn[c]c(F)c1 + hydrogen atom ([H]); 454.3
- C-H: C#Cc1[c]ncc(F)c1 + hydrogen atom ([H]); 457.7
- C-H: C#Cc1[c]c(F)cnc1 + hydrogen atom ([H]); 485.8
- C-F: C#Cc1c[c]cnc1 + fluorine atom ([F]); 523.4
- C-H: [C]#Cc1cncc(F)c1 + hydrogen atom ([H]); 552.8
- C-C: [C]#C + Fc1c[c]cnc1; 582.5

## C#CCC1C=C1[SiH3]

- C-C: C#C[CH2] + [SiH3]C1=C[CH]1; 330.9
- C-H: C#C[CH]C1C=C1[SiH3] + hydrogen atom ([H]); 356.1
- Si-H: C#CCC1C=C1[SiH2] + hydrogen atom ([H]); 375.5
- C-H: C#CC[C]1C=C1[SiH3] + hydrogen atom ([H]); 415.4
- C-Si: C#CCC1[C]=C1 + [SiH3]; 418.8
- C-H: C#CCC1[C]=C1[SiH3] + hydrogen atom ([H]); 445.0
- C-C: [C]#C + [CH2]C1C=C1[SiH3]; 503.1
- C-H: [C]#CCC1C=C1[SiH3] + hydrogen atom ([H]); 557.2